# Reaction enthalpies from bond strengths, calculated (isolated molecules, 298.15 K, bond dissociation enthalpies in kcal/mol, ±0.6 kcal/mol)

CP(C)(=O)c1cccc(-c2cccs2)c1 + Br → Brc1cccs1 + CP(C)(=O)c1ccccc1: ΔH 14.6 kcal/mol
  broken: C-C in CP(C)(=O)c1cccc(-c2cccs2)c1 123.8, Br-H in Br 87.2
  formed: C-Br in Brc1cccs1 83.7, C-H in CP(C)(=O)c1ccccc1 112.7